Reaction thermochemistry (calculated, isolated molecules, 298.15 K, from a machine-learned potential, ±0.03 eV):

reaction,type,reaction enthalpy (eV)
N#Cc1ccnc([N+](=O)[O-])c1F + O ⇌ N#Cc1ccncc1F + O[N+](=O)[O-],reverse of the nitration of the aromatic ring with nitric acid,0.882
N#Cc1cc([N+](=O)[O-])ncc1F + O ⇌ N#Cc1ccncc1F + O[N+](=O)[O-],reverse of the nitration of the aromatic ring with nitric acid,1.095
N#Cc1ccnc(Cl)c1[N+](=O)[O-] + Cl ⇌ N#Cc1ccncc1[N+](=O)[O-] + ClCl,reverse of the chlorination of the aromatic ring,1.079
N#Cc1cc([N+](=O)[O-])ncc1[N+](=O)[O-] + O ⇌ N#Cc1ccncc1[N+](=O)[O-] + O[N+](=O)[O-],reverse of the nitration of the aromatic ring with nitric acid,1.015